## Bond lengths and angles, computed (gas phase, atoms numbered as in the SMILES, hydrogens last)

### CCO[C@@H]1CC[C@@H]2[C@@H]1CCC[C@@H]2S(=O)(=O)[C@@H](C)Oc1csnn1

bond: length (Å)
- C1-C2: 1.509
- C2-O3: 1.412
- O3-C4: 1.421
- C4-C5: 1.546
- C5-C6: 1.548
- C6-C7: 1.529
- C7-C8: 1.531
- C8-C9: 1.517
- C9-C10: 1.529
- C10-C11: 1.528
- C11-C12: 1.537
- C12-S13: 1.800
- S13=O14: 1.437
- S13=O15: 1.439
- S13-C16: 1.826
- C16-C17: 1.505
- C16-O18: 1.418
- O18-C19: 1.353
- C19:C20: 1.370
- C20:S21: 1.681
- S21:N22: 1.670
- N22:N23: 1.293
- C8-C4: 1.523
- N23:C19: 1.356
- C12-C7: 1.533

angle: value (degrees)
- C1-C2-O3: 108.2
- C2-O3-C4: 113.0
- O3-C4-C5: 111.7
- O3-C4-C8: 108.2
- C5-C4-C8: 103.9
- C4-C5-C6: 106.5
- C5-C6-C7: 103.5
- C6-C7-C8: 102.6
- C6-C7-C12: 120.7
- C8-C7-C12: 114.0
- C7-C8-C9: 113.0
- C7-C8-C4: 101.6
- C9-C8-C4: 117.9
- C8-C9-C10: 109.6

### CCO[C@@H]1CC[C@@H]2[C@@H]1CCC[C@@H]2S(=O)(=O)[C@H](C)Oc1csnn1

bond: length (Å)
- C1-C2: 1.509
- C2-O3: 1.412
- O3-C4: 1.421
- C4-C5: 1.546
- C5-C6: 1.547
- C6-C7: 1.530
- C7-C8: 1.531
- C8-C9: 1.517
- C9-C10: 1.528
- C10-C11: 1.528
- C11-C12: 1.537
- C12-S13: 1.796
- S13=O14: 1.439
- S13=O15: 1.435
- S13-C16: 1.805
- C16-C17: 1.510
- C16-O18: 1.427
- O18-C19: 1.345
- C19:C20: 1.374
- C20:S21: 1.681
- S21:N22: 1.665
- N22:N23: 1.297
- C8-C4: 1.523
- N23:C19: 1.356
- C12-C7: 1.533

angle: value (degrees)
- C1-C2-O3: 108.2
- C2-O3-C4: 113.0
- O3-C4-C5: 111.5
- O3-C4-C8: 108.1
- C5-C4-C8: 103.9
- C4-C5-C6: 106.5
- C5-C6-C7: 103.6
- C6-C7-C8: 102.5
- C6-C7-C12: 120.7
- C8-C7-C12: 114.1
- C7-C8-C9: 112.9
- C7-C8-C4: 101.6
- C9-C8-C4: 117.8
- C8-C9-C10: 109.4

### CCO[C@@H]1CC[C@@H]2[C@H]1CCC[C@@H]2S(=O)(=O)[C@@H](C)Oc1csnn1

bond: length (Å)
- C1-C2: 1.509
- C2-O3: 1.415
- O3-C4: 1.409
- C4-C5: 1.524
- C5-C6: 1.527
- C6-C7: 1.548
- C7-C8: 1.559
- C8-C9: 1.522
- C9-C10: 1.532
- C10-C11: 1.542
- C11-C12: 1.529
- C12-S13: 1.786
- S13=O14: 1.437
- S13=O15: 1.434
- S13-C16: 1.803
- C16-C17: 1.509
- C16-O18: 1.428
- O18-C19: 1.345
- C19:C20: 1.374
- C20:S21: 1.681
- S21:N22: 1.666
- N22:N23: 1.297
- C8-C4: 1.526
- N23:C19: 1.357
- C12-C7: 1.534

angle: value (degrees)
- C1-C2-O3: 108.2
- C2-O3-C4: 113.2
- O3-C4-C5: 116.2
- O3-C4-C8: 108.7
- C5-C4-C8: 103.4
- C4-C5-C6: 102.0
- C5-C6-C7: 104.8
- C6-C7-C8: 105.1
- C6-C7-C12: 116.0
- C8-C7-C12: 109.6
- C7-C8-C9: 114.0
- C7-C8-C4: 105.1
- C9-C8-C4: 114.6
- C8-C9-C10: 113.0

### CCO[C@@H]1CC[C@@H]2[C@H]1CCC[C@H]2S(=O)(=O)[C@@H](C)Oc1csnn1

bond: length (Å)
- C1-C2: 1.509
- C2-O3: 1.415
- O3-C4: 1.419
- C4-C5: 1.534
- C5-C6: 1.544
- C6-C7: 1.539
- C7-C8: 1.534
- C8-C9: 1.527
- C9-C10: 1.523
- C10-C11: 1.526
- C11-C12: 1.533
- C12-S13: 1.795
- S13=O14: 1.439
- S13=O15: 1.435
- S13-C16: 1.815
- C16-C17: 1.509
- C16-O18: 1.425
- O18-C19: 1.346
- C19:C20: 1.374
- C20:S21: 1.682
- S21:N22: 1.668
- N22:N23: 1.295
- C8-C4: 1.530
- N23:C19: 1.357
- C12-C7: 1.533

angle: value (degrees)
- C1-C2-O3: 107.9
- C2-O3-C4: 113.8
- O3-C4-C5: 106.7
- O3-C4-C8: 112.2
- C5-C4-C8: 104.4
- C4-C5-C6: 106.3
- C5-C6-C7: 105.0
- C6-C7-C8: 103.8
- C6-C7-C12: 113.1
- C8-C7-C12: 114.8
- C7-C8-C9: 111.9
- C7-C8-C4: 101.6
- C9-C8-C4: 111.4
- C8-C9-C10: 111.0

### CCO[C@@H]1CC[C@@H]2C[C@@H](C(=O)CP(C)C)N[C@H]2O1

bond: length (Å)
- C1-C2: 1.508
- C2-O3: 1.423
- O3-C4: 1.399
- C4-C5: 1.524
- C5-C6: 1.532
- C6-C7: 1.515
- C7-C8: 1.519
- C8-C9: 1.573
- C9-C10: 1.517
- C10=O11: 1.216
- C10-C12: 1.496
- C12-P13: 1.868
- P13-C14: 1.832
- P13-C15: 1.839
- C9-N16: 1.468
- N16-C17: 1.451
- C17-O18: 1.405
- O18-C4: 1.421
- C17-C7: 1.517

angle: value (degrees)
- C1-C2-O3: 107.8
- C2-O3-C4: 113.2
- O3-C4-C5: 107.3
- O3-C4-O18: 111.6
- C5-C4-O18: 113.0
- C4-C5-C6: 112.6
- C5-C6-C7: 106.5
- C6-C7-C8: 121.8
- C6-C7-C17: 109.2
- C8-C7-C17: 100.1
- C7-C8-C9: 101.7
- C8-C9-C10: 109.1
- C8-C9-N16: 107.8
- C10-C9-N16: 111.0

### CCO[C@@H]1CC[C@@H]2C[C@@H](C)O[C@H]21

bond: length (Å)
- C1-C2: 1.509
- C2-O3: 1.419
- O3-C4: 1.407
- C4-C5: 1.554
- C5-C6: 1.558
- C6-C7: 1.519
- C7-C8: 1.516
- C8-C9: 1.558
- C9-C10: 1.511
- C9-O11: 1.451
- O11-C12: 1.410
- C12-C4: 1.515
- C12-C7: 1.507

angle: value (degrees)
- C1-C2-O3: 108.1
- C2-O3-C4: 112.2
- O3-C4-C5: 109.1
- O3-C4-C12: 116.0
- C5-C4-C12: 101.5
- C4-C5-C6: 107.4
- C5-C6-C7: 101.2
- C6-C7-C8: 129.1
- C6-C7-C12: 101.7
- C8-C7-C12: 100.2
- C7-C8-C9: 101.0
- C8-C9-C10: 113.8
- C8-C9-O11: 107.0
- C10-C9-O11: 108.0